Heats of reaction, computed (gas phase, 298.15 K, ±2 kJ/mol)

| reaction | type | heat of reaction (kJ/mol) |
| --- | --- | --- |
| CC(=O)N1CCC1 + chlorine, ClCl = CC(=O)N1CCC1Cl + hydrogen chloride, Cl | chlorination of a saturated carbon | -138 |
| CC(=O)N1CCC1 + chlorine, ClCl = CC(=O)N1CC(Cl)C1 + hydrogen chloride, Cl | chlorination of a saturated carbon | -122 |
| CC(=O)N1CCC1 + methane, C = ethane, CC + O=CN1CCC1 | exchange of groups with methane | 39 |